Isomers (calculated, isolated molecules, 298.15 K)

C11H13NO (±1 kJ/mol)

isomer: relative enthalpy (kJ/mol)
- C(=N\c1ccccc1)/[C@H]1CCOC1: 0.0
- C(=N/c1ccccc1)/[C@H]1CCOC1: 9.1

C8H9F3O3 (±3 kJ/mol)

- C=C[C@H](OC(=O)CC(F)(F)F)C(C)=O: 0.0
- O[C@@H](Cc1ccco1)[C@@H](O)C(F)(F)F: 25.9
- C=C(C)[C@H](O)/C=C/C(=O)OC(F)(F)F: 41.4
- CC#CC[C@H](OC(C)=O)OC(F)(F)F: 71.2
- C=C[C@H](OC/C=C/C(F)(F)F)C(=O)O: 77.8
- C=C(CO/C=C/C(F)(F)F)OC(C)=O: 80.6
- C=C(CO/C=C/C(F)(F)F)C(=O)OC: 87.3
- C#CC[C@H](COC(F)(F)F)OC(C)=O: 97.4
- O=C(/C=C/[C@H](O)OC(F)(F)F)C1CC1: 99.4
- C=C(CO/C=C\OC(F)(F)F)C(C)=O: 136.5
- C#CC[C@H](O)CC(=O)COC(F)(F)F: 150.3
- C=C(CO/C=C/OC(F)(F)F)[C@H]1CO1: 264.1

C6H10O3S (±0.8 kJ/mol)

- COCC(=O)/C=C/[S@](C)=O: 0.0
- COCC(=O)/C=C\[S@](C)=O: 6.7

C7H15NO (±0.8 kJ/mol)

- CC[C@H](CN)C[C@H]1CO1: 0.0
- CC[C@H](CN)C[C@@H]1CO1: 2.3

C8H19BN2O3 (±3 kJ/mol)

- OCC[C@H]1CNCN[C@@H]1CCB(O)O: 0.0
- OCCN1CNCCC[C@H](B(O)O)C1: 53.7

C5H9NO3S (±0.8 kJ/mol)

- CS(=O)(=O)C/C=C\C(N)=O: 0.0
- CS(=O)(=O)C/C=C/C(N)=O: 5.7